Proton affinities, calculated (gas phase, 298.15 K, ±0.5 kcal/mol)

**CC(CO)CN(C)C**

ion formed	atom	proton affinity (kcal/mol)
CC(CO)C[NH+](C)C	N	236.8

**CC(CO)P(=O)(O)O**

ion formed	atom	proton affinity (kcal/mol)
CC(CO)P(O)(O)=[OH+]	O	213.6

**CC(CS(C)(=O)=O)OO**

ion formed	atom	proton affinity (kcal/mol)
CC(CS(C)(=O)=[OH+])OO	O	201.2